## Calculated conformers (gas phase, atoms numbered as in the SMILES, hydrogens last, ±0.1 kcal/mol)

### C[C@@H](CCN)OS(C)(=O)=O

conformer  shape                                                                                                                       relative energy (kcal/mol)
1          C1-C2-C3-C4 -178°; C2-C3-C4-N5 59°; C3-C4-N5-H19 155°; C1-C2-O6-S7 106°; C2-O6-S7-C8 -177°; hydrogen bond N5-H···O9 2.26 Å  0.00
2          C1-C2-C3-C4 -165°; C2-C3-C4-N5 -70°; C3-C4-N5-H19 76°; C1-C2-O6-S7 102°; C2-O6-S7-C8 -177°; hydrogen bond N5-H···O9 2.20 Å  1.86
3          C1-C2-C3-C4 -176°; C2-C3-C4-N5 -179°; C3-C4-N5-H19 174°; C1-C2-O6-S7 105°; C2-O6-S7-C8 -176°                                2.16
4          C1-C2-C3-C4 -61°; C2-C3-C4-N5 -54°; C3-C4-N5-H19 -62°; C1-C2-O6-S7 132°; C2-O6-S7-C8 176°                                   2.22

### C[C@@H](CCN)S(C)(=O)=O

conformer  shape                                                                                                    relative energy (kcal/mol)
1          C1-C2-C3-C4 -64°; C2-C3-C4-N5 -56°; C3-C4-N5-H18 -66°; C1-C2-S6-C7 63°                                   0.00
2          C1-C2-C3-C4 -174°; C2-C3-C4-N5 -85°; C3-C4-N5-H18 88°; C1-C2-S6-C7 -76°; hydrogen bond N5-H···O8 2.09 Å  0.45
3          C1-C2-C3-C4 -71°; C2-C3-C4-N5 -62°; C3-C4-N5-H18 -72°; C1-C2-S6-C7 168°                                  0.61
4          C1-C2-C3-C4 46°; C2-C3-C4-N5 59°; C3-C4-N5-H18 53°; C1-C2-S6-C7 -31°                                     1.19
5          C1-C2-C3-C4 -65°; C2-C3-C4-N5 -60°; C3-C4-N5-H18 66°; C1-C2-S6-C7 -64°                                   1.49

### C[C@@H](CCO)C(=O)OO

conformer  shape                                                                                                                        relative energy (kcal/mol)
1          C1-C2-C3-C4 -176°; C2-C3-C4-O5 62°; C3-C4-O5-H18 -175°; C1-C2-C6-O7 -80°; C2-C6-O8-O9 -177°; hydrogen bond O9-H···O7 1.83 Å  0.00
2          C1-C2-C3-C4 57°; C2-C3-C4-O5 51°; C3-C4-O5-H18 62°; C1-C2-C6-O7 16°; C2-C6-O8-O9 -178°; hydrogen bond O9-H···O7 1.82 Å       0.93
3          C1-C2-C3-C4 -176°; C2-C3-C4-O5 179°; C3-C4-O5-H18 67°; C1-C2-C6-O7 -72°; C2-C6-O8-O9 -178°; hydrogen bond O9-H···O7 1.84 Å   1.12
4          C1-C2-C3-C4 -177°; C2-C3-C4-O5 59°; C3-C4-O5-H18 -175°; C1-C2-C6-O7 92°; C2-C6-O8-O9 177°; hydrogen bond O9-H···O7 1.82 Å    1.16

19
C[C@@H](CCO)C(=O)OO conformer 1, 0.00 kcal/mol
C 1.69 -0.65 -1.13
C 0.56 0.07 -0.40
C -0.81 -0.36 -0.91
C -1.95 0.40 -0.29
O -1.79 1.77 -0.64
C 0.68 -0.24 1.07
O 0.31 -1.25 1.63
O 1.31 0.75 1.73
O 1.48 0.40 3.11
H 2.67 -0.32 -0.78
H 1.62 -0.44 -2.20
H 1.61 -1.73 -0.99
H 0.67 1.15 -0.52
H -0.83 -0.21 -1.99
H -0.94 -1.43 -0.72
H -1.95 0.27 0.79
H -2.90 0.01 -0.67
H -2.47 2.28 -0.19
H 1.04 -0.48 3.12

19
C[C@@H](CCO)C(=O)OO conformer 2, 0.93 kcal/mol
C 0.12 1.25 -1.47
C -0.01 0.96 0.02
C -1.28 0.17 0.37
C -1.41 -1.15 -0.37
O -0.24 -1.95 -0.27
C 1.25 0.29 0.52
O 2.31 0.25 -0.04
O 1.08 -0.22 1.76
O 2.30 -0.81 2.22
H 0.97 1.90 -1.66
H 0.28 0.33 -2.03
H -0.78 1.74 -1.83
H -0.06 1.90 0.56
H -1.32 -0.00 1.45
H -2.15 0.79 0.12
H -2.29 -1.69 -0.01
H -1.55 -0.98 -1.44
H -0.11 -2.17 0.66
H 2.88 -0.62 1.45

19
C[C@@H](CCO)C(=O)OO conformer 3, 1.12 kcal/mol
C 0.51 0.02 2.09
C 0.16 -0.40 0.67
C -1.13 0.26 0.18
C -1.56 -0.22 -1.19
O -2.77 0.38 -1.62
C 1.30 -0.00 -0.23
O 1.58 1.12 -0.58
O 2.01 -1.07 -0.62
O 3.12 -0.66 -1.44
H 1.43 -0.45 2.43
H -0.30 -0.27 2.77
H 0.63 1.10 2.15
H 0.06 -1.49 0.62
H -1.93 0.05 0.90
H -0.98 1.34 0.17
H -1.75 -1.29 -1.17
H -0.76 -0.05 -1.92
H -2.60 1.32 -1.75
H 2.98 0.31 -1.45

19
C[C@@H](CCO)C(=O)OO conformer 4, 1.16 kcal/mol
C 1.89 -0.75 -0.68
C 0.68 0.11 -0.34
C -0.61 -0.49 -0.91
C -1.83 0.36 -0.66
O -1.61 1.63 -1.25
C 0.64 0.29 1.15
O 1.14 1.19 1.78
O 0.00 -0.73 1.77
O 0.05 -0.55 3.20
H 1.78 -1.76 -0.27
H 1.99 -0.84 -1.77
H 2.81 -0.32 -0.29
H 0.81 1.11 -0.74
H -0.77 -1.49 -0.51
H -0.47 -0.59 -1.99
H -2.01 0.46 0.42
H -2.71 -0.13 -1.10
H -2.34 2.20 -1.03
H 0.55 0.29 3.24

### C[C@@H](CCO)[N+](=O)[O-]

conformer  shape                                                                                                    relative energy (kcal/mol)
1          C1-C2-C3-C4 -180°; C2-C3-C4-O5 62°; C3-C4-O5-H17 -171°; C1-C2-N6-O7 104°                                 0.00
2          C1-C2-C3-C4 -173°; C2-C3-C4-O5 -77°; C3-C4-O5-H17 79°; C1-C2-N6-O7 141°; hydrogen bond O5-H···O7 2.13 Å  0.93
3          C1-C2-C3-C4 -61°; C2-C3-C4-O5 -55°; C3-C4-O5-H17 -175°; C1-C2-N6-O7 120°                                 1.07
4          C1-C2-C3-C4 180°; C2-C3-C4-O5 177°; C3-C4-O5-H17 175°; C1-C2-N6-O7 -56°                                  1.26
5          C1-C2-C3-C4 -179°; C2-C3-C4-O5 176°; C3-C4-O5-H17 71°; C1-C2-N6-O7 -65°                                  1.43

17
C[C@@H](CCO)[N+](=O)[O-] conformer 1, 0.00 kcal/mol
C -1.29 1.63 -0.30
C -0.20 0.58 -0.38
C -0.03 -0.19 0.92
C 1.06 -1.24 0.85
O 2.28 -0.57 0.59
N -0.58 -0.37 -1.48
O 0.02 -0.27 -2.54
O -1.47 -1.18 -1.26
H -1.04 2.36 0.47
H -1.40 2.16 -1.25
H -2.25 1.17 -0.04
H 0.74 1.01 -0.70
H 0.23 0.53 1.69
H -0.98 -0.66 1.19
H 0.84 -1.96 0.05
H 1.10 -1.78 1.79
H 2.96 -1.22 0.40

17
C[C@@H](CCO)[N+](=O)[O-] conformer 2, 0.93 kcal/mol
C -1.18 -1.67 0.45
C -0.66 -0.35 -0.06
C 0.43 0.24 0.83
C 0.89 1.65 0.46
O 1.75 1.68 -0.67
N -0.10 -0.54 -1.45
O -0.31 0.36 -2.26
O 0.55 -1.54 -1.67
H -1.91 -2.10 -0.23
H -0.37 -2.38 0.59
H -1.67 -1.50 1.41
H -1.46 0.37 -0.21
H 1.29 -0.43 0.84
H 0.02 0.27 1.84
H 1.47 2.05 1.29
H 0.03 2.30 0.31
H 1.22 1.61 -1.46

17
C[C@@H](CCO)[N+](=O)[O-] conformer 3, 1.07 kcal/mol
C -0.99 -1.07 0.76
C 0.02 0.06 0.78
C 0.13 0.82 -0.54
C 0.59 -0.08 -1.67
O 1.81 -0.69 -1.28
N -0.41 1.06 1.83
O 0.37 1.28 2.75
O -1.50 1.59 1.69
H -0.64 -1.85 0.10
H -1.11 -1.49 1.76
H -1.96 -0.71 0.41
H 0.99 -0.28 1.11
H -0.83 1.25 -0.79
H 0.85 1.63 -0.42
H 0.72 0.52 -2.57
H -0.17 -0.84 -1.88
H 2.14 -1.21 -2.01

17
C[C@@H](CCO)[N+](=O)[O-] conformer 4, 1.26 kcal/mol
C -1.20 0.58 -1.70
C -0.02 0.14 -0.85
C -0.22 0.44 0.63
C 0.94 0.00 1.49
O 0.64 0.41 2.81
N 0.17 -1.35 -1.01
O -0.79 -2.06 -0.76
O 1.27 -1.74 -1.36
H -2.11 0.10 -1.35
H -1.31 1.66 -1.62
H -1.05 0.32 -2.75
H 0.91 0.56 -1.21
H -1.14 -0.05 0.97
H -0.36 1.51 0.73
H 1.87 0.47 1.13
H 1.07 -1.08 1.44
H 1.33 0.09 3.40

### C[C@@H](CCc1ccccc1)C(N)=O

conformer  shape                                                                                           relative energy (kcal/mol)
1          C1-C2-C3-C4 -178°; C2-C3-C4-C5 58°; C3-C4-C5-C6 62°; C1-C2-C11-N12 114°; C2-C11-N12-H27 176°    0.00
2          C1-C2-C3-C4 -179°; C2-C3-C4-C5 60°; C3-C4-C5-C6 68°; C1-C2-C11-N12 109°; C2-C11-N12-H27 179°    0.02
3          C1-C2-C3-C4 -155°; C2-C3-C4-C5 -53°; C3-C4-C5-C6 -62°; C1-C2-C11-N12 111°; C2-C11-N12-H27 171°  0.75
4          C1-C2-C3-C4 -68°; C2-C3-C4-C5 -60°; C3-C4-C5-C6 108°; C1-C2-C11-N12 139°; C2-C11-N12-H27 173°   1.29
5          C1-C2-C3-C4 -174°; C2-C3-C4-C5 68°; C3-C4-C5-C6 85°; C1-C2-C11-N12 -47°; C2-C11-N12-H27 176°    1.42